## Conformers of CP(C)CC[C@@H](F)Br (computed, gas phase, atoms numbered as in the SMILES, hydrogens last, from a machine-learned potential, ±0.4 kJ/mol)

conformer: shape | ΔE (kJ/mol)
- 1: C1-P2-C4-C5 -176°; P2-C4-C5-C6 -175°; C4-C5-C6-F7 174° | 0.00
- 2: C1-P2-C4-C5 180°; P2-C4-C5-C6 -63°; C4-C5-C6-F7 174° | 0.21
- 3: C1-P2-C4-C5 176°; P2-C4-C5-C6 176°; C4-C5-C6-F7 62° | 0.27
- 4: C1-P2-C4-C5 79°; P2-C4-C5-C6 68°; C4-C5-C6-F7 63° | 0.72
- 5: C1-P2-C4-C5 52°; P2-C4-C5-C6 -180°; C4-C5-C6-F7 62° | 3.36